Calculated positions (pm), a relaxed molecule. Atoms in the order of the SMILES, hydrogens last

NC[C@@H]1CC[C@@H](O)C1:

Angles: N1–C2–C3 111°, C2–C3–C4 113°, C2–C3–C8 111°, C4–C3–C8 106°, C3–C4–C5 105°, C4–C5–C6 104°, C5–C6–O7 111°, C5–C6–C8 103°, O7–C6–C8 107°, C3–C8–C6 106°

atom x y z
N1 221.6 61.7 -172.3
C2 125.7 116.4 -76.5
C3 67.6 6.0 10.4
C4 -18.0 -94.8 -69.8
C5 -161.9 -71.1 -23.0
C6 -145.6 -30.2 122.8
O7 -107.2 -141.2 203.8
C8 -26.5 63.9 118.1
H9 258.0 135.0 -231.9
H10 300.8 22.6 -122.9
H11 44.6 163.0 -133.1
H12 168.2 194.0 -11.7
H13 150.6 -46.3 58.4
H14 12.2 -196.6 -46.2
H15 -5.2 -80.9 -177.0
H16 -207.3 11.9 -77.6
H17 -226.8 -157.9 -35.4
H18 -234.9 17.1 164.4
H19 -174.8 -208.7 195.8
H20 20.4 73.0 215.9
H21 -61.3 163.0 88.0